Calculated conformers of COC(=O)[C@H]1CC[C@H](S(N)(=O)=O)[C@H]1N (isolated molecules, atoms numbered as in the SMILES, hydrogens last, machine-learned potential, ±0.1 kcal/mol):

| conformer | shape | ΔE (kcal/mol) |
| --- | --- | --- |
| 1 | C1-O2-C3-O4 1°; O2-C3-C5-C6 80°; C7-C8-S9-N10 175°; C8-S9-N10-H24 43°; C8-C13-N14-H27 70°; hydrogen bond N10-H···N14 2.27 Å; hydrogen bond N14-H···O4 2.30 Å | 0.00 |
| 2 | C1-O2-C3-O4 1°; O2-C3-C5-C6 90°; C7-C8-S9-N10 67°; C8-S9-N10-H24 -123°; C8-C13-N14-H27 -67° | 0.09 |
| 3 | C1-O2-C3-O4 1°; O2-C3-C5-C6 91°; C7-C8-S9-N10 -55°; C8-S9-N10-H24 117°; C8-C13-N14-H27 51° | 0.34 |
| 4 | C1-O2-C3-O4 0°; O2-C3-C5-C6 49°; C7-C8-S9-N10 177°; C8-S9-N10-H24 119°; C8-C13-N14-H27 179°; hydrogen bond N14-H···O4 2.21 Å | 1.46 |